**Calculated electron affinities of radicals (isolated molecules, 298.15 K, ±1.9 kJ/mol)**

radical	anion	electron affinity (kJ/mol)
CC(=S)OCB([O])O	CC(=S)OCB([O-])O	334